**Conformers, calculated (isolated molecules, atoms numbered as in the SMILES, hydrogens last, machine-learned potential, ±0.1 kcal/mol)**

C=C[C@@H](CN)O/C=C\Oc1ccccc1

conformer: shape | energy above the lowest (kcal/mol)
- 1: C1-C2-C3-C4 119°; C2-C3-C4-N5 179°; C3-C4-N5-H22 -55°; C2-C3-O6-C7 67°; C3-O6-C7-C8 149° | 0.00
- 2: C1-C2-C3-C4 117°; C2-C3-C4-N5 179°; C3-C4-N5-H22 -53°; C2-C3-O6-C7 70°; C3-O6-C7-C8 166° | 0.68
- 3: C1-C2-C3-C4 119°; C2-C3-C4-N5 178°; C3-C4-N5-H22 -53°; C2-C3-O6-C7 70°; C3-O6-C7-C8 160° | 0.70
- 4: C1-C2-C3-C4 121°; C2-C3-C4-N5 -178°; C3-C4-N5-H22 178°; C2-C3-O6-C7 71°; C3-O6-C7-C8 -163° | 0.88
- 5: C1-C2-C3-C4 116°; C2-C3-C4-N5 58°; C3-C4-N5-H22 66°; C2-C3-O6-C7 159°; C3-O6-C7-C8 146° | 2.45

C=C[C@@H](CN)O/C=C/c1ccc(F)cc1

- 1: C1-C2-C3-C4 104°; C2-C3-C4-N5 179°; C3-C4-N5-H22 -54°; C2-C3-O6-C7 78°; C3-O6-C7-C8 -4° | 0.00
- 2: C1-C2-C3-C4 105°; C2-C3-C4-N5 -177°; C3-C4-N5-H22 -64°; C2-C3-O6-C7 78°; C3-O6-C7-C8 -4° | 0.13
- 3: C1-C2-C3-C4 117°; C2-C3-C4-N5 180°; C3-C4-N5-H22 64°; C2-C3-O6-C7 69°; C3-O6-C7-C8 167° | 0.55
- 4: C1-C2-C3-C4 100°; C2-C3-C4-N5 -66°; C3-C4-N5-H22 -173°; C2-C3-O6-C7 72°; C3-O6-C7-C8 1° | 0.66
- 5: C1-C2-C3-C4 96°; C2-C3-C4-N5 60°; C3-C4-N5-H22 -64°; C2-C3-O6-C7 70°; C3-O6-C7-C8 2° | 0.89

C=C[C@@H](CN)O/C=C/c1ccco1

- 1: C1-C2-C3-C4 -108°; C2-C3-C4-N5 64°; C3-C4-N5-H20 59°; C2-C3-O6-C7 79°; C3-O6-C7-C8 -6° | 0.00
- 2: C1-C2-C3-C4 119°; C2-C3-C4-N5 180°; C3-C4-N5-H20 63°; C2-C3-O6-C7 70°; C3-O6-C7-C8 177° | 0.43
- 3: C1-C2-C3-C4 110°; C2-C3-C4-N5 60°; C3-C4-N5-H20 -176°; C2-C3-O6-C7 76°; C3-O6-C7-C8 0° | 0.86
- 4: C1-C2-C3-C4 106°; C2-C3-C4-N5 -71°; C3-C4-N5-H20 -174°; C2-C3-O6-C7 158°; C3-O6-C7-C8 0° | 1.17
- 5: C1-C2-C3-C4 113°; C2-C3-C4-N5 -65°; C3-C4-N5-H20 55°; C2-C3-O6-C7 68°; C3-O6-C7-C8 178° | 1.20

C=C[C@@H](CN)O/C=C\c1ccco1

- 1: C1-C2-C3-C4 -110°; C2-C3-C4-N5 63°; C3-C4-N5-H20 62°; C2-C3-O6-C7 77°; C3-O6-C7-C8 -164° | 0.00
- 2: C1-C2-C3-C4 -120°; C2-C3-C4-N5 65°; C3-C4-N5-H20 60°; C2-C3-O6-C7 164°; C3-O6-C7-C8 151° | 0.29
- 3: C1-C2-C3-C4 111°; C2-C3-C4-N5 -67°; C3-C4-N5-H20 -174°; C2-C3-O6-C7 66°; C3-O6-C7-C8 176° | 0.83
- 4: C1-C2-C3-C4 118°; C2-C3-C4-N5 62°; C3-C4-N5-H20 -178°; C2-C3-O6-C7 166°; C3-O6-C7-C8 149° | 1.23
- 5: C1-C2-C3-C4 -109°; C2-C3-C4-N5 -177°; C3-C4-N5-H20 63°; C2-C3-O6-C7 80°; C3-O6-C7-C8 -161° | 1.88